Tautomers, computed (isolated molecules, 298.15 K, from a machine-learned potential, ±0.02 eV):

tautomer A: tautomer B; ΔH (A to B) (eV); ΔG (A to B) (eV)
- C=CC(Cc1ccccc1)N=CCC(C)(C)C: C=CC(Cc1ccccc1)NC=CC(C)(C)C; 0.175; 0.187
- C=CC(Cl)NC=CC=C(O)O: C=CC(Cl)NC=CCC(=O)O; -0.964; -0.989
- C=CC(Cl)N=CCC=C(O)O: C=CC(Cl)NC=CCC(=O)O; -0.910; -0.925
- C=CC(Cl)N=CCCC(=O)O: C=CC(Cl)NC=CCC(=O)O; 0.149; 0.131
- C=CC(F)N=CCCF: C=CC(F)NC=CCF; 0.036; 0.020
- C=CC(N)N=CCC(=C)C: C=CC(N)NC=CC(=C)C; -0.021; -0.005